**Enthalpies of homolysis, computed (gas phase, 298.15 K, from a machine-learned potential, ±0.5 kcal/mol)**

C#Cc1ccccc1SC

bond	radicals formed	enthalpy of homolysis (kcal/mol)
C-C	[C]#C + CSc1[c]cccc1	138.1
C-S	C#Cc1[c]cccc1 + C[S]	86.4
C-S	C#Cc1ccccc1[S] + methyl radical, [CH3]	67.6
C-H	[C]#Cc1ccccc1SC + hydrogen atom, [H]	129.9
C-H	C#Cc1[c]cccc1SC + hydrogen atom, [H]	112.6
C-H	C#Cc1c[c]ccc1SC + hydrogen atom, [H]	113.1
C-H	C#Cc1cc[c]cc1SC + hydrogen atom, [H]	112.8
C-H	C#Cc1ccc[c]c1SC + hydrogen atom, [H]	113.5
C-H	C#Cc1ccccc1S[CH2] + hydrogen atom, [H]	95.0

C#Cc1ccccc1[N+](=O)[O-]

bond	radicals formed	enthalpy of homolysis (kcal/mol)
C-C	[C]#C + O=[N+]([O-])c1[c]cccc1	137.3
C-H	[C]#Cc1ccccc1[N+](=O)[O-] + hydrogen atom, [H]	132.7
C-H	C#Cc1[c]cccc1[N+](=O)[O-] + hydrogen atom, [H]	114.6
C-H	C#Cc1c[c]ccc1[N+](=O)[O-] + hydrogen atom, [H]	113.5
C-H	C#Cc1cc[c]cc1[N+](=O)[O-] + hydrogen atom, [H]	113.8
C-H	C#Cc1ccc[c]c1[N+](=O)[O-] + hydrogen atom, [H]	115.6
C-N	C#Cc1[c]cccc1 + O=[N+][O-]	69.6